## Geometry of CS(=O)(=O)[C@@H](O)C(=O)[C@@H]1CCNC1, C7H13NO4S, computed (isolated molecules, Å, at the energy minimum)

26
CS(=O)(=O)[C@@H](O)C(=O)[C@@H]1CCNC1 C7H13NO4S
C -1.094 -0.399 3.829
S -0.937 0.356 2.244
O -0.030 1.464 2.346
O -2.246 0.543 1.692
C -0.108 -0.945 1.271
O -0.692 -2.171 1.536
C -0.256 -0.584 -0.210
O -0.924 -1.337 -0.888
C 0.487 0.591 -0.756
C -0.249 1.249 -1.937
C 0.566 0.839 -3.188
N 1.426 -0.279 -2.796
C 1.783 0.022 -1.423
H -0.104 -0.630 4.211
H -1.706 -1.290 3.737
H -1.578 0.350 4.452
H 0.940 -0.922 1.579
H -1.194 -2.387 0.732
H 0.723 1.282 0.051
H -0.287 2.329 -1.813
H -1.270 0.879 -1.996
H 1.204 1.664 -3.506
H -0.062 0.555 -4.029
H 0.874 -1.129 -2.806
H 2.543 0.805 -1.412
H 2.191 -0.853 -0.919

Rotational constants (GHz): 1.502, 0.439, 0.405